Conformers, computed (gas phase, atoms numbered as in the SMILES, hydrogens last, ±0.1 kcal/mol)

**COC(=O)c1nnsc1[Si](C)(C)C/C=N\[C@]12CCCC[C@@H]1CCC2**

conformer: shape | energy above the lowest (kcal/mol)
1: C1-O2-C3-O4 0°; O2-C3-C5-N6 -175°; S8-C9-Si10-C11 -119°; C9-Si10-C13-C14 175°; Si10-C13-C14-N15 -122°; N15 on C16 axial; C24 on C16 equatorial; C22 on C21 equatorial | 0.00
2: C1-O2-C3-O4 1°; O2-C3-C5-N6 2°; S8-C9-Si10-C11 -5°; C9-Si10-C13-C14 -72°; Si10-C13-C14-N15 122° | 0.78
3: C1-O2-C3-O4 0°; O2-C3-C5-N6 3°; S8-C9-Si10-C11 -3°; C9-Si10-C13-C14 172°; Si10-C13-C14-N15 122° | 2.21

**COC(=O)c1noc(CN)c1OC**

1: C1-O2-C3-O4 -1°; O2-C3-C5-N6 -14°; O7-C8-C9-N10 72°; C8-C9-N10-H19 -59°; C8-C11-O12-C13 -109° | 0.00
2: C1-O2-C3-O4 -1°; O2-C3-C5-N6 -17°; O7-C8-C9-N10 -78°; C8-C9-N10-H19 -178°; C8-C11-O12-C13 -104° | 0.82
3: C1-O2-C3-O4 -1°; O2-C3-C5-N6 177°; O7-C8-C9-N10 68°; C8-C9-N10-H19 59°; C8-C11-O12-C13 -103° | 1.73
4: C1-O2-C3-O4 -1°; O2-C3-C5-N6 -16°; O7-C8-C9-N10 -76°; C8-C9-N10-H19 -68°; C8-C11-O12-C13 -109° | 1.83

**COC(=O)c1noc([N+](=O)[O-])n1**

1: C1-O2-C3-O4 0°; O2-C3-C5-N6 -1°; O7-C8-N9-O10 -179° | 0.00
2: C1-O2-C3-O4 0°; O2-C3-C5-N6 180°; O7-C8-N9-O10 -1° | 0.29